Tautomers, computed (gas phase, 298.15 K, ±0.5 kcal/mol):

tautomer A,tautomer B,ΔH (A to B) (kcal/mol),ΔG (A to B) (kcal/mol),B at equilibrium (%)
CC(=O)Oc1nc(C(=O)O)c[nH]1,C=C(O)Oc1ncc(C(=O)O)[nH]1,21.8,22.3,<1
CC(=O)Oc1nc(C(=O)O)c[nH]1,C=C(O)Oc1nc(C(=O)O)c[nH]1,24.4,24.8,<1
CC(=O)Oc1nc(C(=O)O)c[nH]1,CC(=O)Oc1ncc(C(=O)O)[nH]1,-0.7,-0.9,83
CC(=O)Oc1nc(C(=O)O)c[nH]1,C=C(O)OC1=NC(C(=O)O)C=N1,40.9,41.6,<1
CC(=O)Oc1nc(C(C)(C)C)c[nH]1,C=C(O)Oc1ncc(C(C)(C)C)[nH]1,23.0,23.6,<1
CC(=O)Oc1nc(C(C)(C)C)c[nH]1,C=C(O)Oc1nc(C(C)(C)C)c[nH]1,22.2,22.8,<1
CC(=O)Oc1nc(C(C)(C)C)c[nH]1,CC(=O)Oc1ncc(C(C)(C)C)[nH]1,1.1,1.0,15
CC(=O)Oc1nc(C(C)=O)c[nH]1,C=C(O)OC1=NC(C(=C)O)C=N1,50.6,52.1,<1
CC(=O)Oc1nc(C(C)=O)c[nH]1,C=C(O)OC1=NC(=C(C)O)C=N1,34.6,35.9,<1
CC(=O)Oc1nc(C(C)=O)c[nH]1,C=C(O)Oc1ncc(C(C)=O)[nH]1,20.9,21.4,<1
CC(=O)Oc1nc(C(C)=O)c[nH]1,CC(=O)OC1=NC(C(C)=O)C=N1,19.1,19.1,<1
CC(=O)Oc1nc(C)c[nH]1,C=C(O)Oc1nc(C)c[nH]1,22.1,22.7,<1
CC(=O)Oc1nc(C)c[nH]1,C=C(O)Oc1ncc(C)[nH]1,22.7,23.4,<1
CC(=O)Oc1nc(C)c[nH]1,CC(=O)Oc1ncc(C)[nH]1,0.6,0.4,32